Conformers (computed, gas phase, atoms numbered as in the SMILES, hydrogens last, from a machine-learned potential, ±0.4 kJ/mol):

**C=C[C@@H]1C(=O)N[C@H]1C(C)C**

conformer,shape,energy above the lowest (kJ/mol)
1,C1-C2-C3-C4 -129°; N6-C7-C8-C9 172°,0.0
2,C1-C2-C3-C4 -128°; N6-C7-C8-C9 51°,4.5
3,C1-C2-C3-C4 -129°; N6-C7-C8-C9 49°,5.4

**FC(F)(F)Oc1nncs1**

conformer,shape,energy above the lowest (kJ/mol)
1,F1-C2-O5-C6 61°; C2-O5-C6-N7 1°,0.0
2,F1-C2-O5-C6 174°; C2-O5-C6-N7 -118°,4.0

**COC(=O)CNC(=O)[C@@H](N)F**

conformer,shape,energy above the lowest (kJ/mol)
1,C1-O2-C3-O4 0°; O2-C3-C5-N6 178°; C3-C5-N6-C7 173°; C5-N6-C7-O8 4°; N6-C7-C9-N10 -95°,0.0
2,C1-O2-C3-O4 -1°; O2-C3-C5-N6 -171°; C3-C5-N6-C7 74°; C5-N6-C7-O8 10°; N6-C7-C9-N10 -102°,3.3
3,C1-O2-C3-O4 0°; O2-C3-C5-N6 -174°; C3-C5-N6-C7 82°; C5-N6-C7-O8 10°; N6-C7-C9-N10 -96°,3.5
4,C1-O2-C3-O4 1°; O2-C3-C5-N6 176°; C3-C5-N6-C7 -81°; C5-N6-C7-O8 -14°; N6-C7-C9-N10 21°,5.4
5,C1-O2-C3-O4 2°; O2-C3-C5-N6 9°; C3-C5-N6-C7 73°; C5-N6-C7-O8 8°; N6-C7-C9-N10 -96°,7.3

**O=C[C@@H](Cc1cccs1)c1ccccc1**

conformer,shape,energy above the lowest (kJ/mol)
1,O1-C2-C3-C4 -4°; C2-C3-C4-C5 -175°; C3-C4-C5-C6 -92°; C2-C3-C10-C11 -51°,0.0
2,O1-C2-C3-C4 -4°; C2-C3-C4-C5 -178°; C3-C4-C5-C6 80°; C2-C3-C10-C11 132°,1.2
3,O1-C2-C3-C4 10°; C2-C3-C4-C5 75°; C3-C4-C5-C6 -80°; C2-C3-C10-C11 137°,2.3
4,O1-C2-C3-C4 -16°; C2-C3-C4-C5 -73°; C3-C4-C5-C6 89°; C2-C3-C10-C11 124°,2.5

**COC(=O)CC(=O)NCCC#N**

conformer,shape,energy above the lowest (kJ/mol)
1,C1-O2-C3-O4 1°; O2-C3-C5-C6 -143°; C3-C5-C6-O7 154°; C5-C6-N8-C9 -178°; C6-N8-C9-C10 75°; hydrogen bond N8-H···O4 1.98 Å,0.0
2,C1-O2-C3-O4 0°; O2-C3-C5-C6 176°; C3-C5-C6-O7 -178°; C5-C6-N8-C9 -178°; C6-N8-C9-C10 72°; hydrogen bond N8-H···O4 1.92 Å,0.1
3,C1-O2-C3-O4 -1°; O2-C3-C5-C6 173°; C3-C5-C6-O7 -175°; C5-C6-N8-C9 178°; C6-N8-C9-C10 -73°; hydrogen bond N8-H···O4 1.92 Å,0.1
4,C1-O2-C3-O4 1°; O2-C3-C5-C6 -152°; C3-C5-C6-O7 157°; C5-C6-N8-C9 -178°; C6-N8-C9-C10 -74°; hydrogen bond N8-H···O4 1.96 Å,2.9
5,C1-O2-C3-O4 1°; O2-C3-C5-C6 -145°; C3-C5-C6-O7 155°; C5-C6-N8-C9 179°; C6-N8-C9-C10 76°; hydrogen bond N8-H···O4 1.97 Å,3.1

**CCC(=O)CCC(=O)[C@@H]1CO1**

conformer,shape,energy above the lowest (kJ/mol)
1,C1-C2-C3-O4 -6°; C2-C3-C5-C6 152°; C3-C5-C6-C7 -68°; C5-C6-C7-O8 3°; C6-C7-C9-C10 58°,0.0
2,C1-C2-C3-O4 91°; C2-C3-C5-C6 160°; C3-C5-C6-C7 -68°; C5-C6-C7-O8 -3°; C6-C7-C9-C10 58°,4.0
3,C1-C2-C3-O4 -1°; C2-C3-C5-C6 177°; C3-C5-C6-C7 179°; C5-C6-C7-O8 6°; C6-C7-C9-C10 54°,4.5
4,C1-C2-C3-O4 4°; C2-C3-C5-C6 -158°; C3-C5-C6-C7 80°; C5-C6-C7-O8 120°; C6-C7-C9-C10 154°,13.6